Calculated conformers (gas phase, atoms numbered as in the SMILES, hydrogens last, machine-learned potential, ±0.004 eV):

CC(=O)O[C@@H]1CCC[C@@H](C(C)C)C1

conformer,shape,energy above the lowest (eV)
1,C1-C2-O4-C5 -179°; C2-O4-C5-C6 -158°; C8-C9-C10-C11 -169°; O4 on C5 axial; C10 on C9 equatorial,0.000
2,C1-C2-O4-C5 -178°; C2-O4-C5-C6 -157°; C8-C9-C10-C11 -178°; O4 on C5 axial; C10 on C9 equatorial,0.000
3,C1-C2-O4-C5 180°; C2-O4-C5-C6 -82°; C8-C9-C10-C11 66°; O4 on C5 axial; C10 on C9 equatorial,0.005
4,C1-C2-O4-C5 178°; C2-O4-C5-C6 -82°; C8-C9-C10-C11 -179°; O4 on C5 axial; C10 on C9 equatorial,0.008
5,C1-C2-O4-C5 -178°; C2-O4-C5-C6 -157°; C8-C9-C10-C11 -180°; O4 on C5 axial; C10 on C9 equatorial,0.009

CC(=O)O[C@@H]1CCC[C@H](C(C)C)C1

conformer,shape,energy above the lowest (eV)
1,C1-C2-O4-C5 -179°; C2-O4-C5-C6 -157°; C8-C9-C10-C11 -67°; O4 on C5 equatorial; C10 on C9 equatorial,0.000
2,C1-C2-O4-C5 -179°; C2-O4-C5-C6 -156°; C8-C9-C10-C11 180°; O4 on C5 equatorial; C10 on C9 equatorial,0.001
3,C1-C2-O4-C5 -179°; C2-O4-C5-C6 -157°; C8-C9-C10-C11 66°; O4 on C5 equatorial; C10 on C9 equatorial,0.003
4,C1-C2-O4-C5 179°; C2-O4-C5-C6 -82°; C8-C9-C10-C11 -67°; O4 on C5 equatorial; C10 on C9 equatorial,0.003
5,C1-C2-O4-C5 179°; C2-O4-C5-C6 -82°; C8-C9-C10-C11 56°; O4 on C5 equatorial; C10 on C9 equatorial,0.003

CC(=O)C[P@@H]Cc1ccc(C#N)cc1

conformer,shape,energy above the lowest (eV)
1,C1-C2-C4-P5 -92°; C2-C4-P5-C6 -59°; C4-P5-C6-C7 -74°; P5-C6-C7-C8 103°,0.000
2,C1-C2-C4-P5 91°; C2-C4-P5-C6 77°; C4-P5-C6-C7 55°; P5-C6-C7-C8 82°,0.020
3,C1-C2-C4-P5 -92°; C2-C4-P5-C6 -62°; C4-P5-C6-C7 159°; P5-C6-C7-C8 -96°,0.068
4,C1-C2-C4-P5 160°; C2-C4-P5-C6 -47°; C4-P5-C6-C7 -56°; P5-C6-C7-C8 111°,0.084
5,C1-C2-C4-P5 59°; C2-C4-P5-C6 67°; C4-P5-C6-C7 -88°; P5-C6-C7-C8 -66°,0.110

N=C(CC(N)=O)OCC1CCC1

conformer,shape,energy above the lowest (eV)
1,N1-C2-C3-C4 -105°; C2-C3-C4-N5 -48°; C3-C4-N5-H16 178°; N1-C2-O7-C8 4°; C2-O7-C8-C9 174°,0.000
2,N1-C2-C3-C4 105°; C2-C3-C4-N5 49°; C3-C4-N5-H16 -8°; N1-C2-O7-C8 -1°; C2-O7-C8-C9 178°,0.018
3,N1-C2-C3-C4 106°; C2-C3-C4-N5 44°; C3-C4-N5-H16 -179°; N1-C2-O7-C8 1°; C2-O7-C8-C9 -180°,0.024
4,N1-C2-C3-C4 -18°; C2-C3-C4-N5 25°; C3-C4-N5-H16 -177°; N1-C2-O7-C8 -1°; C2-O7-C8-C9 179°; hydrogen bond N5-H···N1 1.96 Å,0.040
5,N1-C2-C3-C4 27°; C2-C3-C4-N5 130°; C3-C4-N5-H16 -5°; N1-C2-O7-C8 1°; C2-O7-C8-C9 -178°; hydrogen bond N1-H···O6 2.12 Å,0.054

C[C@@H](CC(N)=O)OC(=O)C[C@H]1CO1

conformer,shape,energy above the lowest (eV)
1,C1-C2-C3-C4 51°; C2-C3-C4-N5 93°; C3-C4-N5-H20 -8°; C1-C2-O7-C8 155°; C2-O7-C8-O9 -3°; hydrogen bond N5-H···O13 2.02 Å,0.000
2,C1-C2-C3-C4 47°; C2-C3-C4-N5 89°; C3-C4-N5-H20 -178°; C1-C2-O7-C8 152°; C2-O7-C8-O9 -4°; hydrogen bond N5-H···O13 2.07 Å,0.055
3,C1-C2-C3-C4 -96°; C2-C3-C4-N5 -75°; C3-C4-N5-H20 172°; C1-C2-O7-C8 164°; C2-O7-C8-O9 0°; hydrogen bond N5-H···O9 2.22 Å,0.114
4,C1-C2-C3-C4 -96°; C2-C3-C4-N5 -77°; C3-C4-N5-H20 172°; C1-C2-O7-C8 163°; C2-O7-C8-O9 1°; hydrogen bond N5-H···O9 2.24 Å,0.120
5,C1-C2-C3-C4 50°; C2-C3-C4-N5 54°; C3-C4-N5-H20 -17°; C1-C2-O7-C8 152°; C2-O7-C8-O9 0°,0.180

COc1cccc(S(=O)(=O)Nc2ccnnn2)c1

conformer,shape,energy above the lowest (eV)
1,C1-O2-C3-C4 180°; C6-C7-S8-O9 21°; C7-S8-N11-C12 63°; S8-N11-C12-C13 37°,0.000
2,C1-O2-C3-C4 -179°; C6-C7-S8-O9 -159°; C7-S8-N11-C12 63°; S8-N11-C12-C13 40°,0.006
3,C1-O2-C3-C4 -179°; C6-C7-S8-O9 -161°; C7-S8-N11-C12 65°; S8-N11-C12-C13 36°,0.006
4,C1-O2-C3-C4 -1°; C6-C7-S8-O9 -27°; C7-S8-N11-C12 62°; S8-N11-C12-C13 37°,0.017
5,C1-O2-C3-C4 0°; C6-C7-S8-O9 158°; C7-S8-N11-C12 63°; S8-N11-C12-C13 38°,0.028